Bonds broken and formed (calculated, gas phase, 298.15 K, bond dissociation enthalpies in kJ/mol, ±2 kJ/mol):

Cc1ccc(CC(=O)OP(=O)(O)O)cc1 + [H][H] (hydrogen) -> CC(=O)OP(=O)(O)O (acetyl phosphate) + Cc1ccccc1 (toluene)
Broken: C-C in Cc1ccc(CC(=O)OP(=O)(O)O)cc1 414.2, H-H in [H][H] (hydrogen) 435.4
Formed: C-H in CC(=O)OP(=O)(O)O (acetyl phosphate) 412.0, C-H in Cc1ccccc1 (toluene) 472.4
ΔH = 849.6 - 884.4 = -34.8 kJ/mol

NC(=O)CC(=O)OP(=O)(O)O + Br (hydrogen bromide) -> NBr + O=CCC(=O)OP(=O)(O)O
Broken: N-C in NC(=O)CC(=O)OP(=O)(O)O 431.0, Br-H in Br (hydrogen bromide) 364.7
Formed: N-Br in NBr 217.8, C-H in O=CCC(=O)OP(=O)(O)O 381.2
ΔH = 795.7 - 599.0 = 196.7 kJ/mol